**Effects of one substituent (computed, gas phase, 298.15 K, ±0.5 kcal/mol)**

Bond dissociation enthalpy:

{"substituent": "bromo", "molecule": "FC1CCN(Br)C1", "product": "F[C]1CCN(Br)C1 + [H]", "bond_dissociation_enthalpy_kcal_per_mol": 99.2}
{"substituent": "cyclopropyl", "molecule": "FC1CCN(C2CC2)C1", "product": "F[C]1CCN(C2CC2)C1 + [H]", "bond_dissociation_enthalpy_kcal_per_mol": 99.4}
{"substituent": "H", "molecule": "FC1CCNC1", "product": "F[C]1CCNC1 + [H]", "bond_dissociation_enthalpy_kcal_per_mol": 99.5}
{"substituent": "mercapto", "molecule": "FC1CCN(S)C1", "product": "F[C]1CCN(S)C1 + [H]", "bond_dissociation_enthalpy_kcal_per_mol": 99.6}
{"substituent": "acetamido", "molecule": "CC(=O)NN1CCC(F)C1", "product": "CC(=O)NN1CC[C](F)C1 + [H]", "bond_dissociation_enthalpy_kcal_per_mol": 99.9}
{"substituent": "methoxy", "molecule": "CON1CCC(F)C1", "product": "CON1CC[C](F)C1 + [H]", "bond_dissociation_enthalpy_kcal_per_mol": 99.9}
{"substituent": "trifluoromethyl", "molecule": "FC1CCN(C(F)(F)F)C1", "product": "F[C]1CCN(C(F)(F)F)C1 + [H]", "bond_dissociation_enthalpy_kcal_per_mol": 100.2}
{"substituent": "phenyl", "molecule": "FC1CCN(c2ccccc2)C1", "product": "F[C]1CCN(c2ccccc2)C1 + [H]", "bond_dissociation_enthalpy_kcal_per_mol": 100.3}
{"substituent": "nitro", "molecule": "O=[N+]([O-])N1CCC(F)C1", "product": "O=[N+]([O-])N1CC[C](F)C1 + [H]", "bond_dissociation_enthalpy_kcal_per_mol": 100.6}
{"substituent": "carboxy", "molecule": "O=C(O)N1CCC(F)C1", "product": "O=C(O)N1CC[C](F)C1 + [H]", "bond_dissociation_enthalpy_kcal_per_mol": 100.9}
{"substituent": "acetyl", "molecule": "CC(=O)N1CCC(F)C1", "product": "CC(=O)N1CC[C](F)C1 + [H]", "bond_dissociation_enthalpy_kcal_per_mol": 101.0}
{"substituent": "methylsulfonyl", "molecule": "CS(=O)(=O)N1CCC(F)C1", "product": "CS(=O)(=O)N1CC[C](F)C1 + [H]", "bond_dissociation_enthalpy_kcal_per_mol": 101.5}

{"substituent": "carbamoyl", "molecule": "NC(=O)c1cccc(CCF)c1", "product": "NC(=O)c1[c]ccc(CCF)c1 + [H]", "bond_dissociation_enthalpy_kcal_per_mol": 111.2}
{"substituent": "cyclopropyl", "molecule": "FCCc1cccc(C2CC2)c1", "product": "FCCc1cc[c]c(C2CC2)c1 + [H]", "bond_dissociation_enthalpy_kcal_per_mol": 112.4}
{"substituent": "methylthio", "molecule": "CSc1cccc(CCF)c1", "product": "CSc1[c]ccc(CCF)c1 + [H]", "bond_dissociation_enthalpy_kcal_per_mol": 112.4}
{"substituent": "4-methylphenyl", "molecule": "Cc1ccc(-c2cccc(CCF)c2)cc1", "product": "Cc1ccc(-c2[c]ccc(CCF)c2)cc1 + [H]", "bond_dissociation_enthalpy_kcal_per_mol": 112.8}
{"substituent": "methyl", "molecule": "Cc1cccc(CCF)c1", "product": "Cc1[c]ccc(CCF)c1 + [H]", "bond_dissociation_enthalpy_kcal_per_mol": 112.8}
{"substituent": "phenyl", "molecule": "FCCc1cccc(-c2ccccc2)c1", "product": "FCCc1cc[c]c(-c2ccccc2)c1 + [H]", "bond_dissociation_enthalpy_kcal_per_mol": 112.9}
{"substituent": "H", "molecule": "FCCc1ccccc1", "product": "FCCc1cc[c]cc1 + [H]", "bond_dissociation_enthalpy_kcal_per_mol": 113.0}
{"substituent": "oxiranyl", "molecule": "FCCc1cccc(C2CO2)c1", "product": "FCCc1cc[c]c(C2CO2)c1 + [H]", "bond_dissociation_enthalpy_kcal_per_mol": 113.2}
{"substituent": "amino", "molecule": "Nc1cccc(CCF)c1", "product": "Nc1[c]ccc(CCF)c1 + [H]", "bond_dissociation_enthalpy_kcal_per_mol": 113.5}
{"substituent": "ethynyl", "molecule": "C#Cc1cccc(CCF)c1", "product": "C#Cc1[c]ccc(CCF)c1 + [H]", "bond_dissociation_enthalpy_kcal_per_mol": 114.3}
{"substituent": "chloro", "molecule": "FCCc1cccc(Cl)c1", "product": "FCCc1cc[c]c(Cl)c1 + [H]", "bond_dissociation_enthalpy_kcal_per_mol": 114.8}

Hydrogenation of the C=C bond with [H][H]:

{"substituent": "fluoro", "molecule": "C=CC(F)N=C=O", "product": "CCC(F)N=C=O", "reaction_enthalpy_kcal_per_mol": -33.3}
{"substituent": "acetyl", "molecule": "C=CC(N=C=O)C(C)=O", "product": "CCC(N=C=O)C(C)=O", "reaction_enthalpy_kcal_per_mol": -32.3}
{"substituent": "2-furyl", "molecule": "C=CC(N=C=O)c1ccco1", "product": "CCC(N=C=O)c1ccco1", "reaction_enthalpy_kcal_per_mol": -32.2}
{"substituent": "H", "molecule": "C=CCN=C=O", "product": "CCCN=C=O", "reaction_enthalpy_kcal_per_mol": -32.2}
{"substituent": "hydroxy", "molecule": "C=CC(O)N=C=O", "product": "CCC(O)N=C=O", "reaction_enthalpy_kcal_per_mol": -32.2}
{"substituent": "carbamoyl", "molecule": "C=CC(N=C=O)C(N)=O", "product": "CCC(N=C=O)C(N)=O", "reaction_enthalpy_kcal_per_mol": -32.1}
{"substituent": "hydroxymethyl", "molecule": "C=CC(CO)N=C=O", "product": "CCC(CO)N=C=O", "reaction_enthalpy_kcal_per_mol": -31.7}
{"substituent": "ethyl", "molecule": "C=CC(CC)N=C=O", "product": "CCC(CC)N=C=O", "reaction_enthalpy_kcal_per_mol": -31.7}
{"substituent": "methylsulfonyl", "molecule": "C=CC(N=C=O)S(C)(=O)=O", "product": "CCC(N=C=O)S(C)(=O)=O", "reaction_enthalpy_kcal_per_mol": -31.3}
{"substituent": "carboxymethyl", "molecule": "C=CC(CC(=O)O)N=C=O", "product": "CCC(CC(=O)O)N=C=O", "reaction_enthalpy_kcal_per_mol": -30.9}
{"substituent": "acetamido", "molecule": "C=CC(N=C=O)NC(C)=O", "product": "CCC(N=C=O)NC(C)=O", "reaction_enthalpy_kcal_per_mol": -30.7}
{"substituent": "trimethylsilyl", "molecule": "C=CC(N=C=O)[Si](C)(C)C", "product": "CCC(N=C=O)[Si](C)(C)C", "reaction_enthalpy_kcal_per_mol": -29.4}